**Bond strengths, calculated (gas phase, 298.15 K, some bonds left out, ±0.5 kcal/mol)**

C=CC(CO)CO

bond  radicals formed       bond dissociation enthalpy (kcal/mol)
C-C   C=C[CH]CO + [CH2]O    73.9
C-H   C=C[C](CO)CO + [H]    85.6
C-H   C=CC([CH]O)CO + [H]   94.5
C-O   [CH2]C(C=C)CO + [OH]  94.6
C-C   [CH]=C + OC[CH]CO     100.7
O-H   C=CC(C[O])CO + [H]    105.6
C-H   C=[C]C(CO)CO + [H]    106.7
C-H   [CH]=CC(CO)CO + [H]   110.8

C=CCBCC

bond  radicals formed     bond dissociation enthalpy (kcal/mol)
C-H   C=C[CH]BCC + [H]    78.9
C-C   [CH2]BCC=C + [CH3]  80.6
C-B   [CH2]C=C + [BH]CC   87.6
C-H   C=CCB[CH]C + [H]    89.3
C-C   [CH]=C + [CH2]BCC   92.6
C-H   [CH2]CBCC=C + [H]   99.7
B-H   C=CC[B]CC + [H]     104.1
C-H   C=[C]CBCC + [H]     106.6
C-H   [CH]=CCBCC + [H]    110.7

FC(F)C1=CC(S)C1

bond  radicals formed           bond dissociation enthalpy (kcal/mol)
C-S   FC(F)C1=C[CH]C1 + [SH]    66.3
C-H   FC(F)C1=C[C](S)C1 + [H]   86.7
S-H   FC(F)C1=CC([S])C1 + [H]   87.7
C-H   F[C](F)C1=CC(S)C1 + [H]   90.8
C-H   FC(F)C1=CC(S)[CH]1 + [H]  93.0
C-F   [F] + F[CH]C1=CC(S)C1     104.4
C-C   F[CH]F + SC1C=[C]C1       106.4
C-H   FC(F)C1=[C]C(S)C1 + [H]   113.2

O=CS

bond  radicals formed  bond dissociation enthalpy (kcal/mol)
C-S   [CH]=O + [SH]    73.9
C-H   O=[C]S + [H]     86.5
S-H   O=C[S] + [H]     89.7

O=CC1CCCOCC1

bond  radicals formed        bond dissociation enthalpy (kcal/mol)
C-C   [CH]=O + [CH]1CCCOCC1  80.9
C-H   O=C[C]1CCCOCC1 + [H]   85.3
C-H   O=[C]C1CCCOCC1 + [H]   89.3
C-H   O=CC1C[CH]OCCC1 + [H]  93.7
C-H   O=CC1CC[CH]OCC1 + [H]  93.8
C-H   O=CC1C[CH]COCC1 + [H]  96.6
C-H   O=CC1[CH]COCCC1 + [H]  97.2
C-H   O=CC1[CH]CCOCC1 + [H]  97.3

ON=Cc1cnns1

bond  radicals formed      bond dissociation enthalpy (kcal/mol)
N-O   [OH] + [N]=Cc1cnns1  65.8
O-H   [O]N=Cc1cnns1 + [H]  84.8
C-H   ON=[C]c1cnns1 + [H]  106.6
C-H   ON=Cc1[c]nns1 + [H]  116.4
C-C   [CH]=NO + [c]1cnns1  117.8

COc1csc(SC)n1

bond  radicals formed          bond dissociation enthalpy (kcal/mol)
C-O   [CH3] + CSc1nc([O])cs1   57.3
C-S   COc1csc([S])n1 + [CH3]   62.7
C-S   COc1cs[c]n1 + C[S]       87.2
C-H   [CH2]Sc1nc(OC)cs1 + [H]  95.1
C-H   [CH2]Oc1csc(SC)n1 + [H]  97.9
C-O   C[O] + CSc1n[c]cs1       104.2
C-H   COc1[c]sc(SC)n1 + [H]    117.1